## Computed heats of reaction (gas phase, 298.15 K, machine-learned potential, ±0.7 kcal/mol)

reaction,ΔH (kcal/mol)
O=Cc1cc([N+](=O)[O-])n[nH]1 + water (O) = O=[N+]([O-])c1cc(C(O)O)[nH]n1,-5.5
O=Cc1cc([N+](=O)[O-])n[nH]1 + hydrogen cyanide (C#N) = N#CC(O)c1cc([N+](=O)[O-])n[nH]1,-7.6
O=Cc1cc([N+](=O)[O-])n[nH]1 + methane (C) = formaldehyde (C=O) + Cc1cc([N+](=O)[O-])n[nH]1,9.4
O=Cc1cc([N+](=O)[O-])n[nH]1 + methanol (CO) = COC(O)c1cc([N+](=O)[O-])n[nH]1,-10.7
O=Cc1cc([N+](=O)[O-])n[nH]1 + 3 hydrogen ([H][H]) = Nc1cc(C=O)[nH]n1 + 2 water (O),-115.8
O=Cc1cc([N+](=O)[O-])n[nH]1 + methylamine (CN) = CN=Cc1cc([N+](=O)[O-])n[nH]1 + water (O),-8.2
O=Cc1cc([N+](=O)[O-])n[nH]1 + chlorine (ClCl) = O=Cc1[nH]nc([N+](=O)[O-])c1Cl + hydrogen chloride (Cl),-21.7
O=Cc1cc([N+](=O)[O-])n[nH]1 + hydrogen ([H][H]) = O=[N+]([O-])c1cc(CO)[nH]n1,-16.3
O=[N+]([O-])c1cc(-c2ccccc2)n[nH]1 + chlorine (ClCl) = O=[N+]([O-])c1cc(-c2ccc(Cl)cc2)n[nH]1 + hydrogen chloride (Cl),-29.2
O=[N+]([O-])c1cc(-c2ccccc2)n[nH]1 + chlorine (ClCl) = O=[N+]([O-])c1cc(-c2cccc(Cl)c2)n[nH]1 + hydrogen chloride (Cl),-29.1
O=[N+]([O-])c1cc(-c2ccccc2)n[nH]1 + nitric acid (O[N+](=O)[O-]) = O=[N+]([O-])c1cccc(-c2cc([N+](=O)[O-])[nH]n2)c1 + water (O),-29.9
O=[N+]([O-])c1cc(-c2ccccc2)n[nH]1 + 3 hydrogen ([H][H]) = Nc1cc(-c2ccccc2)n[nH]1 + 2 water (O),-111.4
O=[N+]([O-])c1cc(-c2ccccc2)n[nH]1 + nitric acid (O[N+](=O)[O-]) = O=[N+]([O-])c1ccc(-c2cc([N+](=O)[O-])[nH]n2)cc1 + water (O),-30.0
O=[N+]([O-])c1cc(Br)n[nH]1 + nitric acid (O[N+](=O)[O-]) = O=[N+]([O-])c1[nH]nc(Br)c1[N+](=O)[O-] + water (O),-14.7
O=[N+]([O-])c1cc(Br)n[nH]1 + hydrogen chloride (Cl) = O=[N+]([O-])c1cc(Cl)n[nH]1 + hydrogen bromide (Br),0.8
O=[N+]([O-])c1cc(Br)n[nH]1 + 3 hydrogen ([H][H]) = Nc1cc(Br)n[nH]1 + 2 water (O),-113.2
O=[N+]([O-])c1cc(Br)n[nH]1 + chlorine (ClCl) = O=[N+]([O-])c1[nH]nc(Br)c1Cl + hydrogen chloride (Cl),-22.4
O=[N+]([O-])c1cc(C2CC2)[nH]n1 + hydrogen ([H][H]) = CCCc1cc([N+](=O)[O-])n[nH]1,-36.2
O=[N+]([O-])c1cc(C2CC2)[nH]n1 + hydrogen ([H][H]) = CC(C)c1cc([N+](=O)[O-])n[nH]1,-37.2
O=[N+]([O-])c1cc(C2CC2)[nH]n1 + 3 hydrogen ([H][H]) = Nc1cc(C2CC2)[nH]n1 + 2 water (O),-113.0
O=[N+]([O-])c1cc(C2CC2)[nH]n1 + nitric acid (O[N+](=O)[O-]) = O=[N+]([O-])c1n[nH]c(C2CC2)c1[N+](=O)[O-] + water (O),-19.6
O=[N+]([O-])c1cc(C2CC2)[nH]n1 + chlorine (ClCl) = O=[N+]([O-])c1cc(C2CC2Cl)[nH]n1 + hydrogen chloride (Cl),-27.2
O=[N+]([O-])c1cc(C2CC2)[nH]n1 + chlorine (ClCl) = O=[N+]([O-])c1n[nH]c(C2CC2)c1Cl + hydrogen chloride (Cl),-22.6
O=[N+]([O-])c1cc(C2CC2)[nH]n1 + chlorine (ClCl) = O=[N+]([O-])c1cc(C2(Cl)CC2)[nH]n1 + hydrogen chloride (Cl),-28.0
O=[N+]([O-])c1cc(C2CC2)n[nH]1 + chlorine (ClCl) = O=[N+]([O-])c1[nH]nc(C2CC2)c1Cl + hydrogen chloride (Cl),-23.6
O=[N+]([O-])c1cc(C2CC2)n[nH]1 + 3 hydrogen ([H][H]) = Nc1cc(C2CC2)n[nH]1 + 2 water (O),-110.5
O=[N+]([O-])c1cc(C2CC2)n[nH]1 + chlorine (ClCl) = O=[N+]([O-])c1cc(C2(Cl)CC2)n[nH]1 + hydrogen chloride (Cl),-27.9
O=[N+]([O-])c1cc(C2CC2)n[nH]1 + hydrogen ([H][H]) = CC(C)c1cc([N+](=O)[O-])[nH]n1,-36.9
O=[N+]([O-])c1cc(C2CC2)n[nH]1 + hydrogen ([H][H]) = CCCc1cc([N+](=O)[O-])[nH]n1,-35.6
O=[N+]([O-])c1cc(C2CC2)n[nH]1 + chlorine (ClCl) = O=[N+]([O-])c1cc(C2CC2Cl)n[nH]1 + hydrogen chloride (Cl),-27.9
O=[N+]([O-])c1cc(C2CC2)n[nH]1 + nitric acid (O[N+](=O)[O-]) = O=[N+]([O-])c1[nH]nc(C2CC2)c1[N+](=O)[O-] + water (O),-18.1
O=[N+]([O-])c1cc(CO)n[nH]1 + 3 hydrogen ([H][H]) = Nc1cc(CO)n[nH]1 + 2 water (O),-112.4
O=[N+]([O-])c1cc(CO)n[nH]1 + chlorine (ClCl) = O=[N+]([O-])c1cc(C(O)Cl)n[nH]1 + hydrogen chloride (Cl),-32.3
O=[N+]([O-])c1cc(CO)n[nH]1 + nitric acid (O[N+](=O)[O-]) = O=[N+]([O-])c1[nH]nc(CO)c1[N+](=O)[O-] + water (O),-19.1
O=[N+]([O-])c1cc(CO)n[nH]1 + chlorine (ClCl) = O=[N+]([O-])c1[nH]nc(CO)c1Cl + hydrogen chloride (Cl),-23.2
O=[N+]([O-])c1cc(CO)n[nH]1 = O=Cc1cc([N+](=O)[O-])[nH]n1 + hydrogen ([H][H]),16.2